**Reaction enthalpies from bond strengths (calculated, isolated molecules, 298.15 K, bond dissociation enthalpies in kcal/mol, machine-learned potential, ±0.5 kcal/mol)**

C#CCNC(=O)OCCO + S (hydrogen sulfide) → O=C(NCS)OCCO + C#C (acetylene); broken C-C in C#CCNC(=O)OCCO 116.3, S-H in S (hydrogen sulfide) 90.9; formed C-S in O=C(NCS)OCCO 69.4, C-H in C#C (acetylene) 133.2; ΔH 207.2 - 202.6 = 4.6 kcal/mol

N#CCCCN + OO (hydrogen peroxide) → N#CCCCNO + O (water); broken N-H in N#CCCCN 99.5, O-O in OO (hydrogen peroxide) 50.1; formed N-O in N#CCCCNO 63.4, H-O in O (water) 118.6; ΔH 149.6 - 182.0 = -32.4 kcal/mol